A relaxed molecule: calculated positions (Å); atoms in no particular order

| atom | x (Å) | y (Å) | z (Å) |
| --- | --- | --- | --- |
| H1 | 0.849 | 0.549 | -1.592 |
| H2 | -1.998 | 2.205 | 1.178 |
| N3 | 1.059 | 1.380 | 1.747 |
| O4 | 1.736 | 0.160 | -1.762 |
| O5 | 1.610 | -1.920 | 1.165 |
| H6 | -0.378 | -1.345 | -1.154 |
| H7 | -0.559 | -2.186 | 0.408 |
| C8 | -0.325 | -1.245 | -0.073 |
| C9 | 2.085 | -0.687 | -0.821 |
| H10 | -3.314 | 1.169 | 0.623 |
| H11 | -2.708 | 2.494 | -0.422 |
| O12 | -1.328 | -0.334 | 0.374 |
| C13 | -2.442 | 1.732 | 0.302 |
| C14 | 1.100 | 0.385 | 1.160 |
| C15 | -1.412 | 0.828 | -0.281 |
| O16 | 3.103 | -1.325 | -0.841 |
| C17 | 1.116 | -0.876 | 0.385 |
| H18 | 2.503 | -2.093 | 0.823 |
| O19 | -0.698 | 1.107 | -1.221 |

SMILES: CC(=O)OC[C@](O)(C#N)C(=O)O